Tautomeric equilibria, calculated (gas phase, 298.15 K, from a machine-learned potential, ±0.4 kcal/mol)

{"tautomer_a": "C=CCCC(C=C)C=O", "tautomer_b": "C=CCCC(C=C)=CO", "delta_h_a_to_b_kcal_per_mol": 3.2, "delta_g_a_to_b_kcal_per_mol": 3.8}
{"tautomer_a": "Oc1cc(F)n[nH]1", "tautomer_b": "Oc1cc(F)[nH]n1", "delta_h_a_to_b_kcal_per_mol": -0.3, "delta_g_a_to_b_kcal_per_mol": -0.1}
{"tautomer_a": "Oc1cc(F)n[nH]1", "tautomer_b": "OC1=NN=C(F)C1", "delta_h_a_to_b_kcal_per_mol": 10.2, "delta_g_a_to_b_kcal_per_mol": 10.5}
{"tautomer_a": "Oc1cc(F)n[nH]1", "tautomer_b": "O=C1CC(F)=NN1", "delta_h_a_to_b_kcal_per_mol": -3.0, "delta_g_a_to_b_kcal_per_mol": -3.5}
{"tautomer_a": "Oc1cc(F)n[nH]1", "tautomer_b": "O=c1cc(F)[nH][nH]1", "delta_h_a_to_b_kcal_per_mol": 3.8, "delta_g_a_to_b_kcal_per_mol": 4.3}
{"tautomer_a": "Cc1coc(CCO)n1", "tautomer_b": "CC1=COC(=CCO)N1", "delta_h_a_to_b_kcal_per_mol": 24.2, "delta_g_a_to_b_kcal_per_mol": 24.0}
{"tautomer_a": "COc1cnn[nH]1", "tautomer_b": "COc1cn[nH]n1", "delta_h_a_to_b_kcal_per_mol": -6.2, "delta_g_a_to_b_kcal_per_mol": -6.1}
{"tautomer_a": "COc1cnn[nH]1", "tautomer_b": "COc1c[nH]nn1", "delta_h_a_to_b_kcal_per_mol": -1.9, "delta_g_a_to_b_kcal_per_mol": -1.9}
{"tautomer_a": "NC(=O)C#[N+][O-]", "tautomer_b": "N=C(O)C#[N+][O-]", "delta_h_a_to_b_kcal_per_mol": 12.3, "delta_g_a_to_b_kcal_per_mol": 12.8}
{"tautomer_a": "CC(CN)C[N+](=O)[O-]", "tautomer_b": "CC(C=[N+]([O-])O)CN", "delta_h_a_to_b_kcal_per_mol": 13.0, "delta_g_a_to_b_kcal_per_mol": 12.6}
{"tautomer_a": "COc1nccc(O)n1", "tautomer_b": "COc1nc(=O)cc[nH]1", "delta_h_a_to_b_kcal_per_mol": 5.5, "delta_g_a_to_b_kcal_per_mol": 5.0}
{"tautomer_a": "COc1nccc(O)n1", "tautomer_b": "COc1nccc(=O)[nH]1", "delta_h_a_to_b_kcal_per_mol": -1.7, "delta_g_a_to_b_kcal_per_mol": -2.0}
{"tautomer_a": "CSc1c[nH]c(S)n1", "tautomer_b": "CSc1c[nH]c(=S)[nH]1", "delta_h_a_to_b_kcal_per_mol": -6.1, "delta_g_a_to_b_kcal_per_mol": -5.0}
{"tautomer_a": "CSc1c[nH]c(S)n1", "tautomer_b": "CSc1cnc(S)[nH]1", "delta_h_a_to_b_kcal_per_mol": 1.8, "delta_g_a_to_b_kcal_per_mol": 2.2}
{"tautomer_a": "COc1csc(N)n1", "tautomer_b": "COc1csc(=N)[nH]1", "delta_h_a_to_b_kcal_per_mol": 9.3, "delta_g_a_to_b_kcal_per_mol": 9.0}
{"tautomer_a": "NCC(=O)NCC(N)=O", "tautomer_b": "N=CC(O)NCC(=N)O", "delta_h_a_to_b_kcal_per_mol": 36.2, "delta_g_a_to_b_kcal_per_mol": 36.8}
{"tautomer_a": "NCC(=O)NCC(N)=O", "tautomer_b": "N=C(O)CN=C(O)CN", "delta_h_a_to_b_kcal_per_mol": 24.7, "delta_g_a_to_b_kcal_per_mol": 24.8}
{"tautomer_a": "NCC(=O)NCC(N)=O", "tautomer_b": "NC=C(O)NCC(N)=O", "delta_h_a_to_b_kcal_per_mol": 22.2, "delta_g_a_to_b_kcal_per_mol": 22.5}
{"tautomer_a": "NCC(=O)NCC(N)=O", "tautomer_b": "N=C(O)CNC(=O)CN", "delta_h_a_to_b_kcal_per_mol": 11.5, "delta_g_a_to_b_kcal_per_mol": 12.0}
{"tautomer_a": "C=Cc1cc(F)[nH]n1", "tautomer_b": "CC=C1C=C(F)N=N1", "delta_h_a_to_b_kcal_per_mol": 16.8, "delta_g_a_to_b_kcal_per_mol": 16.5}
{"tautomer_a": "C=Cc1cc(F)[nH]n1", "tautomer_b": "C=Cc1cc(F)n[nH]1", "delta_h_a_to_b_kcal_per_mol": -2.8, "delta_g_a_to_b_kcal_per_mol": -2.9}